Calculated conformers (isolated molecules, atoms numbered as in the SMILES, hydrogens last, machine-learned potential, ±0.1 kcal/mol)

CP(C)[C@H]1C[C@@H]2CC[C@H](S[C@H]3CNCSC3)CC[C@@H]21

| conformer | shape | energy above the lowest (kcal/mol) |
| --- | --- | --- |
| 1 | C1-P2-C4-C5 -180°; C8-C9-S10-C11 105°; C9-S10-C11-C12 172°; S10 on C11 equatorial | 0.00 |
| 2 | C1-P2-C4-C5 178°; C8-C9-S10-C11 -63°; C9-S10-C11-C12 107°; S10 on C11 equatorial | 0.10 |
| 3 | C1-P2-C4-C5 177°; C8-C9-S10-C11 169°; C9-S10-C11-C12 104°; S10 on C11 equatorial | 0.10 |
| 4 | C1-P2-C4-C5 -61°; C8-C9-S10-C11 120°; C9-S10-C11-C12 69°; S10 on C11 equatorial | 0.64 |
| 5 | C1-P2-C4-C5 -63°; C8-C9-S10-C11 99°; C9-S10-C11-C12 -57°; S10 on C11 equatorial | 0.95 |

CS[C@]1(S)CCC[C@H](CN)C1

| conformer | shape | energy above the lowest (kcal/mol) |
| --- | --- | --- |
| 1 | C1-S2-C3-S4 -63°; S2-C3-S4-H15 -51°; C7-C8-C9-N10 175°; C8-C9-N10-H25 -67°; S2 on C3 equatorial; S4 on C3 axial; C9 on C8 equatorial | 0.00 |
| 2 | C1-S2-C3-S4 62°; S2-C3-S4-H15 53°; C7-C8-C9-N10 175°; C8-C9-N10-H25 -68°; S2 on C3 equatorial; S4 on C3 axial; C9 on C8 equatorial | 0.28 |
| 3 | C1-S2-C3-S4 -62°; S2-C3-S4-H15 -50°; C7-C8-C9-N10 62°; C8-C9-N10-H25 57°; S2 on C3 equatorial; S4 on C3 axial; C9 on C8 equatorial | 0.40 |
| 4 | C1-S2-C3-S4 63°; S2-C3-S4-H15 50°; C7-C8-C9-N10 174°; C8-C9-N10-H25 63°; S2 on C3 equatorial; S4 on C3 axial; C9 on C8 equatorial | 0.51 |
| 5 | C1-S2-C3-S4 62°; S2-C3-S4-H15 50°; C7-C8-C9-N10 62°; C8-C9-N10-H25 -62°; S2 on C3 equatorial; S4 on C3 axial; C9 on C8 equatorial | 0.52 |

CS[C@]1(S)CCC[C@@H](CN)C1

| conformer | shape | energy above the lowest (kcal/mol) |
| --- | --- | --- |
| 1 | C1-S2-C3-S4 64°; S2-C3-S4-H15 54°; C7-C8-C9-N10 -62°; C8-C9-N10-H25 -69°; S2 on C3 axial; S4 on C3 equatorial; C9 on C8 equatorial | 0.00 |
| 2 | C1-S2-C3-S4 -75°; S2-C3-S4-H15 170°; C7-C8-C9-N10 -175°; C8-C9-N10-H25 -77°; S2 on C3 axial; S4 on C3 equatorial; C9 on C8 equatorial | 0.19 |
| 3 | C1-S2-C3-S4 64°; S2-C3-S4-H15 53°; C7-C8-C9-N10 -175°; C8-C9-N10-H25 -75°; S2 on C3 axial; S4 on C3 equatorial; C9 on C8 equatorial | 0.34 |
| 4 | C1-S2-C3-S4 58°; S2-C3-S4-H15 -81°; C7-C8-C9-N10 -174°; C8-C9-N10-H25 56°; S2 on C3 axial; S4 on C3 equatorial; C9 on C8 equatorial | 1.51 |
| 5 | C1-S2-C3-S4 58°; S2-C3-S4-H15 -81°; C7-C8-C9-N10 -62°; C8-C9-N10-H25 60°; S2 on C3 axial; S4 on C3 equatorial; C9 on C8 equatorial | 1.57 |

O=CN1CCC[C@H]1S(=O)(=O)[C@H]1CCC[C@H]2NC[C@H]21

| conformer | shape | energy above the lowest (kcal/mol) |
| --- | --- | --- |
| 1 | O1-C2-N3-C4 170°; C6-C7-S8-O9 -61°; C7-S8-C11-C12 69° | 0.00 |
| 2 | O1-C2-N3-C4 176°; C6-C7-S8-O9 -56°; C7-S8-C11-C12 64° | 1.77 |
| 3 | O1-C2-N3-C4 171°; C6-C7-S8-O9 -57°; C7-S8-C11-C12 65° | 1.78 |
| 4 | O1-C2-N3-C4 -9°; C6-C7-S8-O9 60°; C7-S8-C11-C12 70° | 3.07 |
| 5 | O1-C2-N3-C4 172°; C6-C7-S8-O9 -67°; C7-S8-C11-C12 146° | 3.46 |

O=CN1CCC[C@H]1S(=O)(=O)[C@H]1CCC[C@H]2NC[C@@H]21

| conformer | shape | energy above the lowest (kcal/mol) |
| --- | --- | --- |
| 1 | O1-C2-N3-C4 170°; C6-C7-S8-O9 -61°; C7-S8-C11-C12 69°; S8 on C11 equatorial; N16 on C15 equatorial; C17 on C18 equatorial | 0.00 |
| 2 | O1-C2-N3-C4 174°; C6-C7-S8-O9 -62°; C7-S8-C11-C12 68°; S8 on C11 equatorial; N16 on C15 equatorial; C17 on C18 equatorial | 2.47 |
| 3 | O1-C2-N3-C4 170°; C6-C7-S8-O9 66°; C7-S8-C11-C12 70° | 3.67 |
| 4 | O1-C2-N3-C4 173°; C6-C7-S8-O9 -63°; C7-S8-C11-C12 69° | 3.77 |
| 5 | O1-C2-N3-C4 -7°; C6-C7-S8-O9 -180°; C7-S8-C11-C12 -178°; S8 on C11 equatorial; N16 on C15 equatorial; C17 on C18 equatorial | 4.09 |

O=CN1CCC[C@H]1S(=O)(=O)[C@H]1CCC[C@@H]2NC[C@H]12

| conformer | shape | energy above the lowest (kcal/mol) |
| --- | --- | --- |
| 1 | O1-C2-N3-C4 172°; C6-C7-S8-O9 -64°; C7-S8-C11-C12 69° | 0.00 |
| 2 | O1-C2-N3-C4 -9°; C6-C7-S8-O9 61°; C7-S8-C11-C12 68° | 2.16 |
| 3 | O1-C2-N3-C4 -13°; C6-C7-S8-O9 62°; C7-S8-C11-C12 68° | 2.87 |
| 4 | O1-C2-N3-C4 -2°; C6-C7-S8-O9 23°; C7-S8-C11-C12 62° | 4.24 |
| 5 | O1-C2-N3-C4 -18°; C6-C7-S8-O9 60°; C7-S8-C11-C12 167° | 4.74 |